Bonds broken and formed, computed (isolated molecules, 298.15 K, bond dissociation enthalpies in kcal/mol, from a machine-learned potential, ±0.6 kcal/mol)

C1CC(C2CC2)OC(C2CC2)C1 + chloromethane (CCl) → methane (C) + ClC1(C2CC2)CCCC(C2CC2)O1: ΔH -11.1 kcal/mol
  broken: H-C in C1CC(C2CC2)OC(C2CC2)C1 93.6, C-Cl in chloromethane (CCl) 83.6
  formed: H-C in methane (C) 104.7, C-Cl in ClC1(C2CC2)CCCC(C2CC2)O1 83.6

OCC(CO)c1ccncc1 + methane (C) → ethanol (CCO) + OCCc1ccncc1: ΔH 4.0 kcal/mol
  broken: C-C in OCC(CO)c1ccncc1 77.0, C-H in methane (C) 104.7
  formed: C-C in ethanol (CCO) 87.0, C-H in OCCc1ccncc1 90.7

O=C(O)C1CCCC(c2ccccc2)O1 + water (O) → OC1CCCC(c2ccccc2)O1 + formic acid (O=CO): ΔH 8.1 kcal/mol
  broken: C-C in O=C(O)C1CCCC(c2ccccc2)O1 87.8, O-H in water (O) 118.6
  formed: C-O in OC1CCCC(c2ccccc2)O1 99.9, C-H in formic acid (O=CO) 98.4